Conformers, computed (gas phase, atoms numbered as in the SMILES, hydrogens last, from a machine-learned potential, ±0.004 eV):

CS(=O)(=O)c1nccc(S)n1:

conformer	shape	energy above the lowest (eV)
1	C1-S2-C5-N6 1°; C8-C9-S10-H17 180°	0.000
2	C1-S2-C5-N6 180°; C8-C9-S10-H17 180°	0.040
3	C1-S2-C5-N6 -179°; C8-C9-S10-H17 0°	0.070

CSc1ccnc(C(C)=O)n1:

conformer	shape	energy above the lowest (eV)
1	C1-S2-C3-C4 180°; N6-C7-C8-C9 0°	0.000
2	C1-S2-C3-C4 180°; N6-C7-C8-C9 -180°	0.055

CSc1ccnc(C(C)C)n1:

conformer	shape	energy above the lowest (eV)
1	C1-S2-C3-C4 180°; N6-C7-C8-C9 119°	0.000
2	C1-S2-C3-C4 -180°; N6-C7-C8-C9 -61°	0.007
3	C1-S2-C3-C4 -179°; N6-C7-C8-C9 -52°	0.009